## Calculated reaction thermochemistry (gas phase, 298.15 K, machine-learned potential, ±4 kJ/mol)

{"reaction": "CC(Cl)c1ccc2nc(B(O)O)cnc2c1 ⇌ C=Cc1ccc2nc(B(O)O)cnc2c1 + Cl (hydrogen chloride)", "type": "reverse of the addition of hydrogen chloride to the C=C bond", "heat_of_reaction_kj_per_mol": 89.3, "delta_g_kj_per_mol": 42.7, "log10_k": -7.5}
{"reaction": "OB(O)c1cnc2cc(C(Br)CBr)ccc2n1 ⇌ C=Cc1ccc2nc(B(O)O)cnc2c1 + BrBr (bromine)", "type": "reverse of the addition of bromine to the C=C bond", "heat_of_reaction_kj_per_mol": 132.6, "delta_g_kj_per_mol": 82.5, "log10_k": -14.5}
{"reaction": "C=Cc1ccc2nc(B(O)O)cnc2c1Cl + Cl (hydrogen chloride) ⇌ C=Cc1ccc2nc(B(O)O)cnc2c1 + ClCl (chlorine)", "type": "reverse of the chlorination of the aromatic ring", "heat_of_reaction_kj_per_mol": 140.8, "delta_g_kj_per_mol": 137.6, "log10_k": -24.1}
{"reaction": "C=Cc1cc2ncc(B(O)O)nc2cc1[N+](=O)[O-] + O (water) ⇌ C=Cc1ccc2nc(B(O)O)cnc2c1 + O[N+](=O)[O-] (nitric acid)", "type": "reverse of the nitration of the aromatic ring with nitric acid", "heat_of_reaction_kj_per_mol": 131.8, "delta_g_kj_per_mol": 125.1, "log10_k": -21.9}
{"reaction": "C=Cc1cc2ncc(B(O)O)nc2cc1Cl + Cl (hydrogen chloride) ⇌ C=Cc1ccc2nc(B(O)O)cnc2c1 + ClCl (chlorine)", "type": "reverse of the chlorination of the aromatic ring", "heat_of_reaction_kj_per_mol": 146.1, "delta_g_kj_per_mol": 142.6, "log10_k": -25.0}
{"reaction": "CC(O)c1ccc2nc(B(O)O)cnc2c1 ⇌ C=Cc1ccc2nc(B(O)O)cnc2c1 + O (water)", "type": "reverse of the addition of water to the C=C bond", "heat_of_reaction_kj_per_mol": 56.9, "delta_g_kj_per_mol": 9.1, "log10_k": -1.6}
{"reaction": "C=C (ethylene) + Cc1ccc2nc(B(O)O)cnc2c1 ⇌ C=Cc1ccc2nc(B(O)O)cnc2c1 + C (methane)", "type": "reverse of the exchange of groups with methane", "heat_of_reaction_kj_per_mol": 2.8, "delta_g_kj_per_mol": 7.6, "log10_k": -1.3}
{"reaction": "OCCc1ccc2nc(B(O)O)cnc2c1 ⇌ C=Cc1ccc2nc(B(O)O)cnc2c1 + O (water)", "type": "reverse of the addition of water to the C=C bond", "heat_of_reaction_kj_per_mol": 56.9, "delta_g_kj_per_mol": 10.5, "log10_k": -1.8}
{"reaction": "C=Cc1cc(Cl)cc(C(C)C)c1OC + Cl (hydrogen chloride) ⇌ C=Cc1cccc(C(C)C)c1OC + ClCl (chlorine)", "type": "reverse of the chlorination of the aromatic ring", "heat_of_reaction_kj_per_mol": 123.2, "delta_g_kj_per_mol": 122.6, "log10_k": -21.5}
{"reaction": "C=Cc1cccc(C(C)(C)Cl)c1OC + Cl (hydrogen chloride) ⇌ C=Cc1cccc(C(C)C)c1OC + ClCl (chlorine)", "type": "reverse of the chlorination of a saturated carbon", "heat_of_reaction_kj_per_mol": 123.6, "delta_g_kj_per_mol": 117.2, "log10_k": -20.5}
{"reaction": "COc1c(C(C)C)cccc1C(C)Cl ⇌ C=Cc1cccc(C(C)C)c1OC + Cl (hydrogen chloride)", "type": "reverse of the addition of hydrogen chloride to the C=C bond", "heat_of_reaction_kj_per_mol": 60.1, "delta_g_kj_per_mol": 15.6, "log10_k": -2.7}
{"reaction": "C=Cc1ccc([N+](=O)[O-])c(C(C)C)c1OC + O (water) ⇌ C=Cc1cccc(C(C)C)c1OC + O[N+](=O)[O-] (nitric acid)", "type": "reverse of the nitration of the aromatic ring with nitric acid", "heat_of_reaction_kj_per_mol": 106.2, "delta_g_kj_per_mol": 99.7, "log10_k": -17.5}
{"reaction": "COc1c(C(C)C)cccc1C1CC=CCC1 ⇌ C=Cc1cccc(C(C)C)c1OC + C=CC=C (1,3-butadiene)", "type": "reverse of the Diels-Alder reaction with 1,3-butadiene", "heat_of_reaction_kj_per_mol": 154.9, "delta_g_kj_per_mol": 92.0, "log10_k": -16.1}
{"reaction": "CCc1cccc(C(C)C)c1OC ⇌ C=Cc1cccc(C(C)C)c1OC + [H][H] (hydrogen)", "type": "reverse of the hydrogenation of the C=C bond", "heat_of_reaction_kj_per_mol": 117.9, "delta_g_kj_per_mol": 82.5, "log10_k": -14.5}
{"reaction": "COc1c(C(C)C)cccc1C(Br)CBr ⇌ C=Cc1cccc(C(C)C)c1OC + BrBr (bromine)", "type": "reverse of the addition of bromine to the C=C bond", "heat_of_reaction_kj_per_mol": 112.4, "delta_g_kj_per_mol": 63.5, "log10_k": -11.1}
{"reaction": "COc1c(CCO)cccc1C(C)C ⇌ C=Cc1cccc(C(C)C)c1OC + O (water)", "type": "reverse of the addition of water to the C=C bond", "heat_of_reaction_kj_per_mol": 32.8, "delta_g_kj_per_mol": -15.2, "log10_k": 2.7}
{"reaction": "C=Cc1ccc(Cl)c(C)c1SC + Cl (hydrogen chloride) ⇌ C=Cc1cccc(C)c1SC + ClCl (chlorine)", "type": "reverse of the chlorination of the aromatic ring", "heat_of_reaction_kj_per_mol": 120.7, "delta_g_kj_per_mol": 119.0, "log10_k": -20.8}
{"reaction": "C=Cc1c([N+](=O)[O-])ccc(C)c1SC + O (water) ⇌ C=Cc1cccc(C)c1SC + O[N+](=O)[O-] (nitric acid)", "type": "reverse of the nitration of the aromatic ring with nitric acid", "heat_of_reaction_kj_per_mol": 104.6, "delta_g_kj_per_mol": 100.4, "log10_k": -17.6}
{"reaction": "CSc1c(C)cccc1CCCl ⇌ C=Cc1cccc(C)c1SC + Cl (hydrogen chloride)", "type": "reverse of the addition of hydrogen chloride to the C=C bond", "heat_of_reaction_kj_per_mol": 56.5, "delta_g_kj_per_mol": 13.5, "log10_k": -2.4}
{"reaction": "CSc1c(C)cccc1C(Br)CBr ⇌ C=Cc1cccc(C)c1SC + BrBr (bromine)", "type": "reverse of the addition of bromine to the C=C bond", "heat_of_reaction_kj_per_mol": 113.3, "delta_g_kj_per_mol": 64.5, "log10_k": -11.3}
{"reaction": "C=Cc1cccc(CCl)c1SC + Cl (hydrogen chloride) ⇌ C=Cc1cccc(C)c1SC + ClCl (chlorine)", "type": "reverse of the chlorination of a saturated carbon", "heat_of_reaction_kj_per_mol": 116.3, "delta_g_kj_per_mol": 113.2, "log10_k": -19.8}
{"reaction": "CSc1c(C)cccc1C(C)Br ⇌ C=Cc1cccc(C)c1SC + Br (hydrogen bromide)", "type": "reverse of the addition of hydrogen bromide to the C=C bond", "heat_of_reaction_kj_per_mol": 70.4, "delta_g_kj_per_mol": 25.3, "log10_k": -4.4}
{"reaction": "CSc1c(C)cccc1C(C)Cl ⇌ C=Cc1cccc(C)c1SC + Cl (hydrogen chloride)", "type": "reverse of the addition of hydrogen chloride to the C=C bond", "heat_of_reaction_kj_per_mol": 60.1, "delta_g_kj_per_mol": 15.6, "log10_k": -2.7}
{"reaction": "CSc1c(C)cccc1C(C)O ⇌ C=Cc1cccc(C)c1SC + O (water)", "type": "reverse of the addition of water to the C=C bond", "heat_of_reaction_kj_per_mol": 40.0, "delta_g_kj_per_mol": -6.3, "log10_k": 1.1}
{"reaction": "C=Cc1cccc(N)c1 + O=C(O)c1cn[nH]n1 ⇌ C=Cc1cccc(NC(=O)c2cn[nH]n2)c1 + O (water)", "type": "reverse of the hydrolysis of the C(=O)-N bond", "heat_of_reaction_kj_per_mol": -27.7, "delta_g_kj_per_mol": -19.5, "log10_k": 3.4}
{"reaction": "CC(Br)c1cccc(NC(=O)c2cn[nH]n2)c1 ⇌ C=Cc1cccc(NC(=O)c2cn[nH]n2)c1 + Br (hydrogen bromide)", "type": "reverse of the addition of hydrogen bromide to the C=C bond", "heat_of_reaction_kj_per_mol": 67.8, "delta_g_kj_per_mol": 20.7, "log10_k": -3.6}
{"reaction": "O=C(Nc1cccc(C(Br)CBr)c1)c1cn[nH]n1 ⇌ C=Cc1cccc(NC(=O)c2cn[nH]n2)c1 + BrBr (bromine)", "type": "reverse of the addition of bromine to the C=C bond", "heat_of_reaction_kj_per_mol": 111.4, "delta_g_kj_per_mol": 60.6, "log10_k": -10.6}
{"reaction": "C=C (ethylene) + Cc1cccc(NC(=O)c2cn[nH]n2)c1 ⇌ C=Cc1cccc(NC(=O)c2cn[nH]n2)c1 + C (methane)", "type": "reverse of the exchange of groups with methane", "heat_of_reaction_kj_per_mol": -29.4, "delta_g_kj_per_mol": -23.3, "log10_k": 4.1}
{"reaction": "O=C(Nc1cccc(CCO)c1)c1cn[nH]n1 ⇌ C=Cc1cccc(NC(=O)c2cn[nH]n2)c1 + O (water)", "type": "reverse of the addition of water to the C=C bond", "heat_of_reaction_kj_per_mol": 31.2, "delta_g_kj_per_mol": -16.8, "log10_k": 2.9}
{"reaction": "C=Cc1ccc(Cl)c(NC(=O)c2cn[nH]n2)c1 + Cl (hydrogen chloride) ⇌ C=Cc1cccc(NC(=O)c2cn[nH]n2)c1 + ClCl (chlorine)", "type": "reverse of the chlorination of the aromatic ring", "heat_of_reaction_kj_per_mol": 124.9, "delta_g_kj_per_mol": 121.9, "log10_k": -21.3}
{"reaction": "C=Cc1cccc(NC=O)c1 + Cc1cn[nH]n1 ⇌ C=Cc1cccc(NC(=O)c2cn[nH]n2)c1 + C (methane)", "type": "reverse of the exchange of groups with methane", "heat_of_reaction_kj_per_mol": -38.6, "delta_g_kj_per_mol": -25.1, "log10_k": 4.4}
{"reaction": "O=C(Nc1cccc(CCBr)c1)c1cn[nH]n1 ⇌ C=Cc1cccc(NC(=O)c2cn[nH]n2)c1 + Br (hydrogen bromide)", "type": "reverse of the addition of hydrogen bromide to the C=C bond", "heat_of_reaction_kj_per_mol": 63.3, "delta_g_kj_per_mol": 17.8, "log10_k": -3.1}
{"reaction": "C=Cc1cccc([Si](C)(CBr)C(Cl)C=NO)c1NN + Cl (hydrogen chloride) ⇌ C=Cc1cccc([Si](C)(CBr)CC=NO)c1NN + ClCl (chlorine)", "type": "reverse of the chlorination of a saturated carbon", "heat_of_reaction_kj_per_mol": 100.6, "delta_g_kj_per_mol": 95.7, "log10_k": -16.8}
{"reaction": "CCc1cccc([Si](C)(CBr)CC=NO)c1NN ⇌ C=Cc1cccc([Si](C)(CBr)CC=NO)c1NN + [H][H] (hydrogen)", "type": "reverse of the hydrogenation of the C=C bond", "heat_of_reaction_kj_per_mol": 118.5, "delta_g_kj_per_mol": 82.3, "log10_k": -14.4}
{"reaction": "C=Cc1cccc([Si](C)(CBr)CCNO)c1NN ⇌ C=Cc1cccc([Si](C)(CBr)CC=NO)c1NN + [H][H] (hydrogen)", "type": "reverse of the hydrogenation of the C=N bond", "heat_of_reaction_kj_per_mol": 49.8, "delta_g_kj_per_mol": 6.9, "log10_k": -1.2}
{"reaction": "C=Cc1cccc([Si](CCl)(CBr)CC=NO)c1NN + Cl (hydrogen chloride) ⇌ C=Cc1cccc([Si](C)(CBr)CC=NO)c1NN + ClCl (chlorine)", "type": "reverse of the chlorination of a saturated carbon", "heat_of_reaction_kj_per_mol": 107.0, "delta_g_kj_per_mol": 100.2, "log10_k": -17.6}
{"reaction": "C[Si](CBr)(CC=NO)c1cccc(CCO)c1NN ⇌ C=Cc1cccc([Si](C)(CBr)CC=NO)c1NN + O (water)", "type": "reverse of the addition of water to the C=C bond", "heat_of_reaction_kj_per_mol": 36.3, "delta_g_kj_per_mol": -14.3, "log10_k": 2.5}
{"reaction": "C=Cc1c([N+](=O)[O-])ccc([Si](C)(CBr)CC=NO)c1NN + O (water) ⇌ C=Cc1cccc([Si](C)(CBr)CC=NO)c1NN + O[N+](=O)[O-] (nitric acid)", "type": "reverse of the nitration of the aromatic ring with nitric acid", "heat_of_reaction_kj_per_mol": 107.5, "delta_g_kj_per_mol": 98.9, "log10_k": -17.3}
{"reaction": "CC(O)c1cccc([Si](C)(CBr)CC=NO)c1NN ⇌ C=Cc1cccc([Si](C)(CBr)CC=NO)c1NN + O (water)", "type": "reverse of the addition of water to the C=C bond", "heat_of_reaction_kj_per_mol": 35.2, "delta_g_kj_per_mol": -13.4, "log10_k": 2.3}
{"reaction": "C=Cc1cc(Cl)cc([Si](C)(CBr)CC=NO)c1NN + Cl (hydrogen chloride) ⇌ C=Cc1cccc([Si](C)(CBr)CC=NO)c1NN + ClCl (chlorine)", "type": "reverse of the chlorination of the aromatic ring", "heat_of_reaction_kj_per_mol": 123.0, "delta_g_kj_per_mol": 120.0, "log10_k": -21.0}
{"reaction": "CCc1cccc2cc(C)ccc12 ⇌ C=Cc1cccc2cc(C)ccc12 + [H][H] (hydrogen)", "type": "reverse of the hydrogenation of the C=C bond", "heat_of_reaction_kj_per_mol": 121.7, "delta_g_kj_per_mol": 85.3, "log10_k": -14.9}
{"reaction": "C=Cc1ccc(Cl)c2cc(C)ccc12 + Cl (hydrogen chloride) ⇌ C=Cc1cccc2cc(C)ccc12 + ClCl (chlorine)", "type": "reverse of the chlorination of the aromatic ring", "heat_of_reaction_kj_per_mol": 122.9, "delta_g_kj_per_mol": 120.7, "log10_k": -21.1}
{"reaction": "Cc1ccc2c(C(C)O)cccc2c1 ⇌ C=Cc1cccc2cc(C)ccc12 + O (water)", "type": "reverse of the addition of water to the C=C bond", "heat_of_reaction_kj_per_mol": 42.2, "delta_g_kj_per_mol": -5.2, "log10_k": 0.9}
{"reaction": "C=Cc1cccc2cc(C)cc([N+](=O)[O-])c12 + O (water) ⇌ C=Cc1cccc2cc(C)ccc12 + O[N+](=O)[O-] (nitric acid)", "type": "reverse of the nitration of the aromatic ring with nitric acid", "heat_of_reaction_kj_per_mol": 97.4, "delta_g_kj_per_mol": 90.8, "log10_k": -15.9}
{"reaction": "Cc1ccc2c(CCCl)cccc2c1 ⇌ C=Cc1cccc2cc(C)ccc12 + Cl (hydrogen chloride)", "type": "reverse of the addition of hydrogen chloride to the C=C bond", "heat_of_reaction_kj_per_mol": 58.6, "delta_g_kj_per_mol": 14.3, "log10_k": -2.5}
{"reaction": "Cc1ccc2c(CCO)cccc2c1 ⇌ C=Cc1cccc2cc(C)ccc12 + O (water)", "type": "reverse of the addition of water to the C=C bond", "heat_of_reaction_kj_per_mol": 35.4, "delta_g_kj_per_mol": -11.9, "log10_k": 2.1}
{"reaction": "Cc1ccc2c(C(Br)CBr)cccc2c1 ⇌ C=Cc1cccc2cc(C)ccc12 + BrBr (bromine)", "type": "reverse of the addition of bromine to the C=C bond", "heat_of_reaction_kj_per_mol": 108.4, "delta_g_kj_per_mol": 59.3, "log10_k": -10.4}
{"reaction": "C=C (ethylene) + Cc1ccc2c(C)cccc2c1 ⇌ C=Cc1cccc2cc(C)ccc12 + C (methane)", "type": "reverse of the exchange of groups with methane", "heat_of_reaction_kj_per_mol": -23.0, "delta_g_kj_per_mol": -18.9, "log10_k": 3.3}
{"reaction": "C=C (ethylene) + Cc1ccccc1CCc1cnc2nsnc2c1 ⇌ C=Cc1ccccc1CCc1cnc2nsnc2c1 + C (methane)", "type": "reverse of the exchange of groups with methane", "heat_of_reaction_kj_per_mol": -29.3, "delta_g_kj_per_mol": -22.8, "log10_k": 4.0}
{"reaction": "C=Cc1ccccc1CCc1cnc2nsnc2c1Cl + Cl (hydrogen chloride) ⇌ C=Cc1ccccc1CCc1cnc2nsnc2c1 + ClCl (chlorine)", "type": "reverse of the chlorination of the aromatic ring", "heat_of_reaction_kj_per_mol": 122.0, "delta_g_kj_per_mol": 118.8, "log10_k": -20.8}
{"reaction": "C=Cc1ccccc1C(Cl)Cc1cnc2nsnc2c1 + Cl (hydrogen chloride) ⇌ C=Cc1ccccc1CCc1cnc2nsnc2c1 + ClCl (chlorine)", "type": "reverse of the chlorination of a saturated carbon", "heat_of_reaction_kj_per_mol": 121.4, "delta_g_kj_per_mol": 118.9, "log10_k": -20.8}
{"reaction": "CC(Cl)c1ccccc1CCc1cnc2nsnc2c1 ⇌ C=Cc1ccccc1CCc1cnc2nsnc2c1 + Cl (hydrogen chloride)", "type": "reverse of the addition of hydrogen chloride to the C=C bond", "heat_of_reaction_kj_per_mol": 59.4, "delta_g_kj_per_mol": 13.9, "log10_k": -2.4}
{"reaction": "CC(O)c1ccccc1CCc1cnc2nsnc2c1 ⇌ C=Cc1ccccc1CCc1cnc2nsnc2c1 + O (water)", "type": "reverse of the addition of water to the C=C bond", "heat_of_reaction_kj_per_mol": 32.9, "delta_g_kj_per_mol": -12.7, "log10_k": 2.2}
{"reaction": "OCCc1ccccc1CCc1cnc2nsnc2c1 ⇌ C=Cc1ccccc1CCc1cnc2nsnc2c1 + O (water)", "type": "reverse of the addition of water to the C=C bond", "heat_of_reaction_kj_per_mol": 28.4, "delta_g_kj_per_mol": -17.5, "log10_k": 3.1}
{"reaction": "CC(Br)c1ccccc1CCc1cnc2nsnc2c1 ⇌ C=Cc1ccccc1CCc1cnc2nsnc2c1 + Br (hydrogen bromide)", "type": "reverse of the addition of hydrogen bromide to the C=C bond", "heat_of_reaction_kj_per_mol": 67.6, "delta_g_kj_per_mol": 22.1, "log10_k": -3.9}
{"reaction": "BrCC(Br)c1ccccc1CCc1cnc2nsnc2c1 ⇌ C=Cc1ccccc1CCc1cnc2nsnc2c1 + BrBr (bromine)", "type": "reverse of the addition of bromine to the C=C bond", "heat_of_reaction_kj_per_mol": 111.6, "delta_g_kj_per_mol": 61.7, "log10_k": -10.8}
{"reaction": "OCCc1ccn(CNCOC2NCC(S)N2)c1 ⇌ C=Cc1ccn(CNCOC2NCC(S)N2)c1 + O (water)", "type": "reverse of the addition of water to the C=C bond", "heat_of_reaction_kj_per_mol": 19.0, "delta_g_kj_per_mol": -27.8, "log10_k": 4.9}
{"reaction": "C=Cc1cc(Cl)n(CNCOC2NCC(S)N2)c1 + Cl (hydrogen chloride) ⇌ C=Cc1ccn(CNCOC2NCC(S)N2)c1 + ClCl (chlorine)", "type": "reverse of the chlorination of the aromatic ring", "heat_of_reaction_kj_per_mol": 101.6, "delta_g_kj_per_mol": 102.3, "log10_k": -17.9}
{"reaction": "SC1CNC(OCNCn2ccc(C(Br)CBr)c2)N1 ⇌ C=Cc1ccn(CNCOC2NCC(S)N2)c1 + BrBr (bromine)", "type": "reverse of the addition of bromine to the C=C bond", "heat_of_reaction_kj_per_mol": 79.2, "delta_g_kj_per_mol": 34.4, "log10_k": -6.0}
{"reaction": "C=Cc1ccn(CNC(Cl)OC2NCC(S)N2)c1 + Cl (hydrogen chloride) ⇌ C=Cc1ccn(CNCOC2NCC(S)N2)c1 + ClCl (chlorine)", "type": "reverse of the chlorination of a saturated carbon", "heat_of_reaction_kj_per_mol": 121.8, "delta_g_kj_per_mol": 123.4, "log10_k": -21.6}
{"reaction": "C=C (ethylene) + Cc1ccn(CNCOC2NCC(S)N2)c1 ⇌ C=Cc1ccn(CNCOC2NCC(S)N2)c1 + C (methane)", "type": "reverse of the exchange of groups with methane", "heat_of_reaction_kj_per_mol": -36.4, "delta_g_kj_per_mol": -29.1, "log10_k": 5.1}
{"reaction": "CC(Br)c1ccn(CNCOC2NCC(S)N2)c1 ⇌ C=Cc1ccn(CNCOC2NCC(S)N2)c1 + Br (hydrogen bromide)", "type": "reverse of the addition of hydrogen bromide to the C=C bond", "heat_of_reaction_kj_per_mol": 60.5, "delta_g_kj_per_mol": 14.7, "log10_k": -2.6}
{"reaction": "SC1CNC(OCNCn2ccc(CCCl)c2)N1 ⇌ C=Cc1ccn(CNCOC2NCC(S)N2)c1 + Cl (hydrogen chloride)", "type": "reverse of the addition of hydrogen chloride to the C=C bond", "heat_of_reaction_kj_per_mol": 34.2, "delta_g_kj_per_mol": -7.8, "log10_k": 1.4}
{"reaction": "SC1CNC(OCNCn2ccc(CCBr)c2)N1 ⇌ C=Cc1ccn(CNCOC2NCC(S)N2)c1 + Br (hydrogen bromide)", "type": "reverse of the addition of hydrogen bromide to the C=C bond", "heat_of_reaction_kj_per_mol": 39.8, "delta_g_kj_per_mol": -0.9, "log10_k": 0.2}
{"reaction": "BrCC(Br)c1ccnc2nc[nH]c12 ⇌ C=Cc1ccnc2nc[nH]c12 + BrBr (bromine)", "type": "reverse of the addition of bromine to the C=C bond", "heat_of_reaction_kj_per_mol": 111.1, "delta_g_kj_per_mol": 62.7, "log10_k": -11.0}
{"reaction": "C=Cc1c([N+](=O)[O-])cnc2nc[nH]c12 + O (water) ⇌ C=Cc1ccnc2nc[nH]c12 + O[N+](=O)[O-] (nitric acid)", "type": "reverse of the nitration of the aromatic ring with nitric acid", "heat_of_reaction_kj_per_mol": 110.0, "delta_g_kj_per_mol": 103.1, "log10_k": -18.1}
{"reaction": "CC(O)c1ccnc2nc[nH]c12 ⇌ C=Cc1ccnc2nc[nH]c12 + O (water)", "type": "reverse of the addition of water to the C=C bond", "heat_of_reaction_kj_per_mol": 51.4, "delta_g_kj_per_mol": 4.3, "log10_k": -0.7}
{"reaction": "BrCCc1ccnc2nc[nH]c12 ⇌ C=Cc1ccnc2nc[nH]c12 + Br (hydrogen bromide)", "type": "reverse of the addition of hydrogen bromide to the C=C bond", "heat_of_reaction_kj_per_mol": 65.6, "delta_g_kj_per_mol": 20.2, "log10_k": -3.5}
{"reaction": "CC(Br)c1ccnc2nc[nH]c12 ⇌ C=Cc1ccnc2nc[nH]c12 + Br (hydrogen bromide)", "type": "reverse of the addition of hydrogen bromide to the C=C bond", "heat_of_reaction_kj_per_mol": 73.1, "delta_g_kj_per_mol": 27.9, "log10_k": -4.9}
{"reaction": "C=Cc1c(Cl)cnc2nc[nH]c12 + Cl (hydrogen chloride) ⇌ C=Cc1ccnc2nc[nH]c12 + ClCl (chlorine)", "type": "reverse of the chlorination of the aromatic ring", "heat_of_reaction_kj_per_mol": 117.6, "delta_g_kj_per_mol": 115.1, "log10_k": -20.2}
{"reaction": "C=Cc1cc([N+](=O)[O-])ncc1Sc1cccc(C(=O)O)c1 + O (water) ⇌ C=Cc1ccncc1Sc1cccc(C(=O)O)c1 + O[N+](=O)[O-] (nitric acid)", "type": "reverse of the nitration of the aromatic ring with nitric acid", "heat_of_reaction_kj_per_mol": 117.5, "delta_g_kj_per_mol": 110.4, "log10_k": -19.3}
{"reaction": "CC(Cl)c1ccncc1Sc1cccc(C(=O)O)c1 ⇌ C=Cc1ccncc1Sc1cccc(C(=O)O)c1 + Cl (hydrogen chloride)", "type": "reverse of the addition of hydrogen chloride to the C=C bond", "heat_of_reaction_kj_per_mol": 59.6, "delta_g_kj_per_mol": 13.7, "log10_k": -2.4}
{"reaction": "O=C(O)c1cccc(Sc2cnccc2CCBr)c1 ⇌ C=Cc1ccncc1Sc1cccc(C(=O)O)c1 + Br (hydrogen bromide)", "type": "reverse of the addition of hydrogen bromide to the C=C bond", "heat_of_reaction_kj_per_mol": 68.5, "delta_g_kj_per_mol": 20.6, "log10_k": -3.6}
{"reaction": "C=Cc1ccncc1Sc1cccc(C)c1 + O=CO (formic acid) ⇌ C=Cc1ccncc1Sc1cccc(C(=O)O)c1 + C (methane)", "type": "reverse of the exchange of groups with methane", "heat_of_reaction_kj_per_mol": -39.1, "delta_g_kj_per_mol": -26.8, "log10_k": 4.7}
{"reaction": "C=Cc1ccncc1Sc1cccc(C(=O)O)c1Cl + Cl (hydrogen chloride) ⇌ C=Cc1ccncc1Sc1cccc(C(=O)O)c1 + ClCl (chlorine)", "type": "reverse of the chlorination of the aromatic ring", "heat_of_reaction_kj_per_mol": 96.0, "delta_g_kj_per_mol": 93.3, "log10_k": -16.3}
{"reaction": "C=Cc1ccncc1Sc1cccc(C(=O)NC)c1 + O (water) ⇌ C=Cc1ccncc1Sc1cccc(C(=O)O)c1 + CN (methylamine)", "type": "reverse of the condensation of the acid with methylamine", "heat_of_reaction_kj_per_mol": 26.5, "delta_g_kj_per_mol": 23.2, "log10_k": -4.1}
{"reaction": "C=Cc1ccncc1Sc1ccc(Cl)c(C(=O)O)c1 + Cl (hydrogen chloride) ⇌ C=Cc1ccncc1Sc1cccc(C(=O)O)c1 + ClCl (chlorine)", "type": "reverse of the chlorination of the aromatic ring", "heat_of_reaction_kj_per_mol": 100.0, "delta_g_kj_per_mol": 96.8, "log10_k": -17.0}
{"reaction": "O=C(O)c1cccc(Sc2cnccc2C(Br)CBr)c1 ⇌ C=Cc1ccncc1Sc1cccc(C(=O)O)c1 + BrBr (bromine)", "type": "reverse of the addition of bromine to the C=C bond", "heat_of_reaction_kj_per_mol": 110.1, "delta_g_kj_per_mol": 58.9, "log10_k": -10.3}
{"reaction": "C=Cc1cc(Cl)oc1C#CC1CCCCC1 + Cl (hydrogen chloride) ⇌ C=Cc1ccoc1C#CC1CCCCC1 + ClCl (chlorine)", "type": "reverse of the chlorination of the aromatic ring", "heat_of_reaction_kj_per_mol": 111.4, "delta_g_kj_per_mol": 108.8, "log10_k": -19.1}
{"reaction": "C=Cc1ccoc1C#CC1CCC(Cl)CC1 + Cl (hydrogen chloride) ⇌ C=Cc1ccoc1C#CC1CCCCC1 + ClCl (chlorine)", "type": "reverse of the chlorination of a saturated carbon", "heat_of_reaction_kj_per_mol": 135.4, "delta_g_kj_per_mol": 131.0, "log10_k": -23.0}
{"reaction": "C=Cc1cc([N+](=O)[O-])oc1C#CC1CCCCC1 + O (water) ⇌ C=Cc1ccoc1C#CC1CCCCC1 + O[N+](=O)[O-] (nitric acid)", "type": "reverse of the nitration of the aromatic ring with nitric acid", "heat_of_reaction_kj_per_mol": 105.8, "delta_g_kj_per_mol": 99.6, "log10_k": -17.5}
{"reaction": "C=Cc1ccoc1C=CC1CCCCC1 ⇌ C=Cc1ccoc1C#CC1CCCCC1 + [H][H] (hydrogen)", "type": "reverse of the hydrogenation of the C#C bond to C=C", "heat_of_reaction_kj_per_mol": 173.6, "delta_g_kj_per_mol": 136.0, "log10_k": -23.8}
{"reaction": "C=Cc1c(Cl)coc1C#CC1CCCCC1 + Cl (hydrogen chloride) ⇌ C=Cc1ccoc1C#CC1CCCCC1 + ClCl (chlorine)", "type": "reverse of the chlorination of the aromatic ring", "heat_of_reaction_kj_per_mol": 106.5, "delta_g_kj_per_mol": 104.0, "log10_k": -18.2}
{"reaction": "CC(Br)c1ccoc1C#CC1CCCCC1 ⇌ C=Cc1ccoc1C#CC1CCCCC1 + Br (hydrogen bromide)", "type": "reverse of the addition of hydrogen bromide to the C=C bond", "heat_of_reaction_kj_per_mol": 66.3, "delta_g_kj_per_mol": 20.0, "log10_k": -3.5}
{"reaction": "CC(O)c1ccoc1C#CC1CCCCC1 ⇌ C=Cc1ccoc1C#CC1CCCCC1 + O (water)", "type": "reverse of the addition of water to the C=C bond", "heat_of_reaction_kj_per_mol": 36.9, "delta_g_kj_per_mol": -9.8, "log10_k": 1.7}